Computed electron affinities of radicals (isolated molecules, 298.15 K, from a machine-learned potential, ±0.6 kcal/mol)

| radical | anion | electron affinity (kcal/mol) |
| --- | --- | --- |
| C=CC[CH]C(=O)N(C)C[Si](C)(C)C | C=CC[CH-]C(=O)N(C)C[Si](C)(C)C | 38.2 |